## Calculated vibrations (isolated molecules, harmonic)

### CS(=O)(=O)[C@@]1(S(N)(=O)=O)CC[C@H]2CCCC[C@H]21, C10H19NO4S2

Frequencies (harmonic, cm-1): 53, 78, 91, 113, 144, 176, 178, 203, 212, 241, 246, 278, 280, 290, 295, 314, 339, 354, 378, 410, 449, 466, 480, 508, 525, 542, 558, 596, 626, 693, 708, 760, 782, 816, 825, 875, 883, 891, 914, 933, 958, 967, 989, 991, 1004, 1035, 1056, 1067, 1072, 1100, 1118, 1119, 1146, 1161, 1166, 1198, 1216, 1236, 1257, 1284, 1292, 1317, 1328, 1347, 1352, 1354, 1359, 1366, 1373, 1386, 1393, 1404, 1410, 1425, 1452, 1461, 1486, 1488, 1495, 1498, 1506, 1518, 1611, 3014, 3022, 3030, 3051, 3056, 3067, 3068, 3072, 3073, 3074, 3082, 3084, 3110, 3124, 3130, 3172, 3220, 3488, 3627
Zero-point energy: 189.9 kcal/mol
Entropy at 298.15 K (vibrations below 60 cm^-1 counted as 60): 531.7 J/(mol K)
Rotational constants (GHz): 0.607, 0.370, 0.306

### CS(=O)(=O)[C@@]1(S)C[C@@H]2NC[C@@H]2[C@@](CO)(Sc2cn[nH]c2)N1, C11H18N4O3S3

Frequencies (harmonic, cm-1): 37, 48, 64, 68, 92, 105, 127, 135, 153, 170, 184, 188, 201, 228, 253, 266, 278, 284, 294, 302, 312, 321, 349, 380, 389, 416, 428, 460, 468, 493, 506, 534, 551, 562, 593, 656, 659, 695, 695, 714, 762, 787, 820, 853, 875, 884, 884, 934, 942, 946, 958, 971, 981, 986, 1011, 1029, 1045, 1055, 1075, 1088, 1106, 1122, 1145, 1166, 1169, 1186, 1197, 1218, 1227, 1260, 1266, 1277, 1293, 1293, 1317, 1343, 1348, 1351, 1356, 1369, 1375, 1393, 1412, 1414, 1433, 1453, 1459, 1475, 1490, 1509, 1515, 1520, 1565, 2696, 3004, 3039, 3046, 3061, 3066, 3097, 3099, 3107, 3127, 3162, 3206, 3246, 3281, 3531, 3558, 3682, 3730
Zero-point energy: 192.0 kcal/mol
Entropy at 298.15 K (vibrations below 60 cm^-1 counted as 60): 621.6 J/(mol K)
Rotational constants (GHz): 0.344, 0.250, 0.172

### CS(=O)(=O)[C@@]1(S)C[C@@H]2NC[C@@H]2[C@](CO)(Sc2cn[nH]c2)N1, C11H18N4O3S3

Frequencies (harmonic, cm-1): 24, 49, 52, 67, 79, 104, 112, 135, 165, 174, 180, 188, 195, 216, 240, 257, 268, 282, 290, 301, 323, 338, 363, 374, 397, 407, 431, 442, 498, 512, 516, 543, 551, 571, 624, 655, 667, 694, 712, 736, 782, 814, 815, 830, 872, 889, 898, 914, 940, 940, 970, 977, 981, 988, 995, 1026, 1038, 1048, 1065, 1086, 1093, 1123, 1140, 1161, 1166, 1184, 1196, 1199, 1220, 1260, 1273, 1288, 1291, 1311, 1323, 1338, 1347, 1349, 1357, 1365, 1389, 1397, 1409, 1414, 1447, 1453, 1464, 1483, 1490, 1496, 1515, 1520, 1565, 2699, 3028, 3043, 3046, 3066, 3071, 3094, 3107, 3111, 3123, 3165, 3198, 3256, 3267, 3524, 3561, 3680, 3723
Zero-point energy: 192.1 kcal/mol
Entropy at 298.15 K (vibrations below 60 cm^-1 counted as 60): 624.8 J/(mol K)
Rotational constants (GHz): 0.502, 0.163, 0.149

### CS(=O)(=O)C1(S[C@@H]2CCC[C@@H](S(N)(=O)=O)CO2)NCCCN1, C11H23N3O5S3

Frequencies (harmonic, cm-1): 24, 29, 49, 65, 70, 80, 97, 119, 137, 150, 159, 177, 181, 200, 209, 224, 230, 252, 268, 282, 297, 307, 328, 338, 358, 369, 388, 411, 429, 438, 446, 488, 491, 504, 517, 521, 550, 566, 571, 632, 657, 735, 743, 770, 806, 819, 834, 857, 862, 882, 901, 914, 917, 931, 952, 966, 967, 978, 985, 1036, 1056, 1063, 1077, 1089, 1098, 1110, 1142, 1145, 1151, 1160, 1170, 1178, 1204, 1210, 1240, 1257, 1259, 1280, 1286, 1306, 1318, 1335, 1337, 1350, 1354, 1372, 1376, 1381, 1391, 1395, 1402, 1404, 1417, 1441, 1446, 1473, 1486, 1487, 1494, 1503, 1505, 1507, 1518, 1526, 1537, 1592, 3028, 3040, 3043, 3047, 3049, 3050, 3056, 3057, 3069, 3081, 3082, 3097, 3103, 3107, 3112, 3113, 3132, 3174, 3196, 3518, 3538, 3543, 3658
Zero-point energy: 233.3 kcal/mol
Entropy at 298.15 K (vibrations below 60 cm^-1 counted as 60): 663.5 J/(mol K)
Rotational constants (GHz): 0.403, 0.135, 0.126